# Reaction thermochemistry (computed, gas phase, 298.15 K, machine-learned potential, ±0.02 eV)

reaction,ΔH (eV),Gibbs energy of reaction (eV)
CNC1CCOC1 + chlorine (ClCl) ⇌ CNC1CCOC1Cl + hydrogen chloride (Cl),-1.579,-1.552
CNC1CCOC1 + chlorine (ClCl) ⇌ ClCNC1CCOC1 + hydrogen chloride (Cl),-1.448,-1.448